Geometry and vibrations (calculated, isolated molecules, Å, at the energy minimum)

C[C@]1(N)[C@H]([N+](=O)[O-])CO[C@]2(NO)CCC[C@@]21Cl, C9H16ClN3O4

33
C[C@]1(N)[C@H]([N+](=O)[O-])CO[C@]2(NO)CCC[C@@]21Cl
C -2.0877 -1.4560 0.6382
C -1.1018 -0.7236 -0.2674
N -1.7302 -0.2589 -1.5134
C 0.0191 -1.6672 -0.7983
N 0.4220 -2.7291 0.1926
O 1.4061 -2.5480 0.8903
O -0.2753 -3.7342 0.2147
C 1.2290 -0.9162 -1.3292
O 1.6606 0.1168 -0.4814
C 0.7034 1.1577 -0.2876
N 0.3059 1.8393 -1.4913
O 1.4916 2.2485 -2.1833
C 1.3351 2.0824 0.7444
C 0.9900 1.4740 2.1195
C 0.0995 0.2522 1.8382
C -0.4926 0.5059 0.4519
Cl -1.7937 1.7502 0.6720
H -2.8840 -0.7703 0.9209
H -2.5199 -2.3031 0.1073
H -1.6193 -1.8350 1.5448
H -2.3980 0.4715 -1.2949
H -2.2520 -1.0225 -1.9272
H -0.4255 -2.2564 -1.5977
H 0.9728 -0.5315 -2.3194
H 2.0719 -1.5946 -1.4347
H -0.1672 1.1912 -2.1124
H 1.3694 3.1969 -2.2622
H 0.9054 3.0749 0.6325
H 2.4037 2.1405 0.5572
H 1.8813 1.1771 2.6666
H 0.4562 2.2001 2.7288
H -0.6832 0.1153 2.5802
H 0.7073 -0.6478 1.8003

Harmonic vibrations (cm^-1): 47, 83, 87, 110, 127, 167, 188, 208, 228, 272, 279, 303, 312, 321, 330, 342, 346, 363, 370, 398, 409, 455, 463, 503, 533, 584, 642, 679, 714, 736, 765, 773, 824, 870, 879, 899, 912, 926, 943, 954, 984, 1005, 1021, 1037, 1063, 1071, 1095, 1116, 1139, 1152, 1178, 1203, 1217, 1234, 1243, 1273, 1286, 1304, 1319, 1334, 1344, 1363, 1364, 1376, 1378, 1393, 1415, 1423, 1484, 1486, 1493, 1498, 1504, 1513, 1516, 1608, 1652, 3044, 3048, 3077, 3091, 3094, 3106, 3120, 3127, 3130, 3138, 3148, 3155, 3484, 3495, 3568, 3829
Zero-point energy: 7.382 eV
Entropy at 298.15 K (vibrations below 60 cm^-1 counted as 60): 520.7 J/(mol K)
Rotational constants (GHz): 0.626, 0.409, 0.370

C[C@]1(N)[C@H]([N+](=O)[O-])CO[C@@]2(NO)CCC[C@@]21Cl, C9H16ClN3O4

33
C[C@]1(N)[C@H]([N+](=O)[O-])CO[C@@]2(NO)CCC[C@@]21Cl
C 0.8682 0.7411 1.6790
C 0.7521 1.0045 0.1764
N 2.0264 1.5693 -0.2285
C -0.4798 1.9236 -0.1445
N -0.4487 3.1004 0.7805
O 0.3751 3.9703 0.5291
O -1.2005 3.1146 1.7433
C -1.8487 1.2408 -0.0475
O -1.9151 0.0439 -0.8275
C -0.9219 -0.8770 -0.4624
N -1.2491 -1.2010 0.9447
O -0.5982 -2.4074 1.3567
C -0.8725 -2.1287 -1.3369
C 0.6120 -2.5776 -1.3043
C 1.4078 -1.4715 -0.5662
C 0.4887 -0.2676 -0.6468
Cl 0.5484 0.2387 -2.4121
H -0.0731 0.4392 2.1227
H 1.6251 -0.0202 1.8534
H 1.2102 1.6544 2.1677
H 2.0240 1.8007 -1.2133
H 2.2023 2.4248 0.2828
H -0.3289 2.3483 -1.1321
H -2.0873 1.0415 0.9930
H -2.6098 1.8972 -0.4615
H -2.2306 -1.4622 0.8963
H -0.1832 -2.1484 2.1831
H -1.1931 -1.8706 -2.3423
H -1.5419 -2.8908 -0.9440
H 0.9891 -2.6977 -2.3169
H 0.7196 -3.5273 -0.7883
H 2.3768 -1.2627 -1.0095
H 1.5568 -1.7427 0.4759

Harmonic vibrations (cm^-1): 56, 68, 96, 157, 170, 186, 196, 216, 238, 257, 268, 292, 293, 304, 319, 335, 349, 352, 385, 409, 429, 448, 492, 504, 544, 573, 596, 641, 678, 714, 769, 780, 795, 823, 865, 896, 915, 927, 950, 969, 995, 1019, 1027, 1039, 1052, 1066, 1100, 1113, 1124, 1130, 1186, 1200, 1226, 1238, 1242, 1255, 1284, 1297, 1304, 1310, 1344, 1345, 1351, 1376, 1382, 1400, 1418, 1422, 1482, 1491, 1493, 1498, 1508, 1511, 1521, 1598, 1665, 3052, 3083, 3089, 3094, 3097, 3124, 3129, 3135, 3145, 3154, 3154, 3181, 3461, 3508, 3592, 3816
Zero-point energy: 7.382 eV
Entropy at 298.15 K (vibrations below 60 cm^-1 counted as 60): 516.8 J/(mol K)
Rotational constants (GHz): 0.719, 0.387, 0.344

C1C[C@H]2CCSC[C@@H]2CCS1, C9H16S2

27
C1C[C@H]2CCSC[C@@H]2CCS1
C -0.0779 -0.7804 2.2389
C 0.6420 0.4337 1.6488
C 0.7368 0.4775 0.1166
C 1.9726 -0.2831 -0.3710
C 2.2552 -0.0699 -1.8494
S 0.9098 -0.6448 -2.9039
C -0.4303 0.2564 -2.1010
C -0.5290 -0.0122 -0.6002
C -1.8276 0.5908 -0.0384
C -2.5484 -0.3454 0.9264
S -1.8333 -0.5023 2.5771
H 0.0501 -1.6757 1.6289
H 0.3247 -1.0105 3.2250
H 1.6602 0.4675 2.0444
H 0.1402 1.3276 2.0192
H 0.8763 1.5298 -0.1632
H 1.8520 -1.3518 -0.1726
H 2.8416 0.0577 0.1988
H 3.1378 -0.6241 -2.1660
H 2.4362 0.9885 -2.0489
H -0.3185 1.3278 -2.2884
H -1.3393 -0.0751 -2.6035
H -0.5837 -1.0998 -0.4851
H -1.6392 1.5541 0.4401
H -2.5126 0.7841 -0.8688
H -3.5588 0.0144 1.1224
H -2.6367 -1.3347 0.4737

Harmonic vibrations (cm^-1): 75, 92, 162, 192, 242, 254, 275, 308, 337, 351, 395, 441, 483, 502, 581, 649, 697, 706, 777, 792, 810, 844, 893, 913, 925, 945, 977, 1022, 1033, 1051, 1081, 1088, 1110, 1126, 1143, 1164, 1181, 1231, 1240, 1248, 1263, 1279, 1304, 1321, 1328, 1332, 1338, 1348, 1381, 1384, 1394, 1408, 1467, 1470, 1474, 1478, 1484, 1486, 1502, 2985, 3014, 3017, 3020, 3029, 3031, 3036, 3037, 3050, 3066, 3071, 3084, 3093, 3094, 3102, 3104
Zero-point energy: 6.485 eV
Entropy at 298.15 K (vibrations below 60 cm^-1 counted as 60): 423.0 J/(mol K)
Rotational constants (GHz): 1.684, 0.519, 0.434

C1C[C@]23CCS[C@H]2OC[C@@H]3N1, C8H13NOS

24
C1C[C@]23CCS[C@H]2OC[C@@H]3N1
C 1.6127 -0.9690 1.4117
C 1.1544 0.4808 1.2411
C 0.1786 0.4083 0.0558
C 0.7426 0.9459 -1.2517
C -0.4167 1.0405 -2.2311
S -1.7697 1.7755 -1.2687
C -1.1883 1.0762 0.3237
O -2.0279 0.0704 0.8433
C -1.7265 -1.1061 0.0975
C -0.2121 -1.1084 -0.0119
N 0.4288 -1.7785 1.1222
H 2.3864 -1.2132 0.6804
H 2.0019 -1.1955 2.4018
H 0.6287 0.7971 2.1440
H 1.9693 1.1814 1.0593
H 1.5419 0.3048 -1.6299
H 1.1549 1.9432 -1.0895
H -0.2014 1.6877 -3.0777
H -0.7090 0.0601 -2.6072
H -1.1678 1.8783 1.0559
H -2.1209 -1.9605 0.6422
H -2.1988 -1.0516 -0.8870
H 0.1369 -1.5629 -0.9414
H -0.1981 -1.7047 1.9172

Harmonic vibrations (cm^-1): 84, 152, 200, 216, 297, 339, 348, 414, 420, 497, 584, 619, 645, 707, 735, 774, 801, 860, 882, 888, 925, 948, 957, 969, 983, 1018, 1034, 1063, 1066, 1086, 1108, 1148, 1181, 1189, 1219, 1231, 1245, 1260, 1273, 1307, 1312, 1333, 1343, 1351, 1356, 1373, 1384, 1482, 1484, 1495, 1498, 1511, 1516, 3031, 3037, 3039, 3044, 3053, 3056, 3087, 3099, 3117, 3121, 3125, 3126, 3485
Zero-point energy: 5.674 eV
Entropy at 298.15 K (vibrations below 60 cm^-1 counted as 60): 386.9 J/(mol K)
Rotational constants (GHz): 1.782, 0.898, 0.759